Reaction thermochemistry, computed (gas phase, 298.15 K, ±0.6 kcal/mol):

reaction: type, heat of reaction (kcal/mol)
C=CCC + Cl -> CCCCCl: addition of hydrogen chloride to the C=C bond, -14.9
C=CC(C#N)N=C=O + Cl -> N#CC(CCCl)N=C=O: addition of hydrogen chloride to the C=C bond, -16.7
CC=COC(F)(F)F + Br -> CCC(Br)OC(F)(F)F: addition of hydrogen bromide to the C=C bond, -15.4
OC(Cl)C(F)F + C -> CC(F)F + OCCl: exchange of groups with methane, 1.4
O=C1CCC(S)N1 + ClCl -> O=C1CCC(S)(Cl)N1 + Cl: chlorination of a saturated carbon, -30.4
ON=C(Cl)CC(F)F + C -> CC(Cl)=NO + CC(F)F: exchange of groups with methane, -1.0
CC(CC=O)C(=O)O + CO -> COC(=O)C(C)CC=O + O: esterification with methanol, -5.2
ON=Cc1ccon1 + [H][H] -> ONCc1ccon1: hydrogenation of the C=N bond, -12.8
ONc1ccccn1 + O[N+](=O)[O-] -> O=[N+]([O-])c1cccnc1NO + O: nitration of the aromatic ring with nitric acid, -28.8
C#CC1CC1N + [H][H] -> C=CC1CC1N: hydrogenation of the C#C bond to C=C, -39.9
C1CN=NC1 + ClCl -> ClC1CCN=N1 + Cl: chlorination of a saturated carbon, -28.6
CC(=O)CC(C)=CS + O -> CC(=CS)CC(C)(O)O: hydration of the carbonyl group, -6.2